## Computed bonds broken and formed (isolated molecules, 298.15 K, bond dissociation enthalpies in kJ/mol, ±2 kJ/mol)

COC(=O)N1CCN(C#N)CC1 + hydrogen fluoride, F -> fluoromethane, CF + N#CN1CCN(C(=O)O)CC1; broken C-O in COC(=O)N1CCN(C#N)CC1 362.1, F-H in hydrogen fluoride, F 570.3; formed C-F in fluoromethane, CF 461.5, O-H in N#CN1CCN(C(=O)O)CC1 456.4; ΔH 932.4 - 917.9 = 14.5 kJ/mol

CC(=O)Oc1ccc2cccc(C)c2c1 + ammonia, N -> Cc1cccc2ccc(N)cc12 + acetic acid, CC(=O)O; broken C-O in CC(=O)Oc1ccc2cccc(C)c2c1 419.1, N-H in ammonia, N 448.6; formed C-N in Cc1cccc2ccc(N)cc12 436.2, O-H in acetic acid, CC(=O)O 457.3; ΔH 867.7 - 893.5 = -25.8 kJ/mol

CC(=O)N(C)CC1CC1 + hydrogen fluoride, F -> fluoromethane, CF + CN(C=O)CC1CC1; broken C-C in CC(=O)N(C)CC1CC1 359.3, F-H in hydrogen fluoride, F 570.3; formed C-F in fluoromethane, CF 461.5, C-H in CN(C=O)CC1CC1 394.4; ΔH 929.6 - 855.9 = 73.7 kJ/mol

C#CCOC(=O)c1cccc(C(N)=O)c1 + water, O -> hydroxymethylacetylene, C#CCO + NC(=O)c1cccc(C(=O)O)c1; broken C-O in C#CCOC(=O)c1cccc(C(N)=O)c1 315.0, O-H in water, O 496.4; formed C-O in hydroxymethylacetylene, C#CCO 337.1, O-H in NC(=O)c1cccc(C(=O)O)c1 460.6; ΔH 811.4 - 797.7 = 13.7 kJ/mol